House of single atoms of Ca and F, Ca8F8, calculated

Start (Å):
F -5.27 -0.06 -0.06
Ca -2.77 0.12 0.00
F -0.37 -0.07 -0.00
Ca 2.15 0.06 -0.02
F 4.62 -0.02 -0.15
Ca 5.31 1.78 -0.06
F 5.42 4.30 0.04
Ca 5.35 6.75 0.11
F 3.76 8.64 -0.01
Ca 1.95 10.43 -0.06
F 0.27 12.29 -0.01
Ca -1.62 10.88 0.06
F -3.27 9.21 -0.04
Ca -5.05 7.34 -0.11
F -5.36 5.10 -0.03
Ca -5.31 2.42 -0.03

Relaxed: Ca8F8
Energy released: 7.7 eV, ±2%